# Reaction enthalpies from bond strengths, computed (isolated molecules, 298.15 K, bond dissociation enthalpies in kJ/mol, ±2 kJ/mol)

C#CC1(NC(=O)c2ccccn2)CCCS1 + O → O=C(O)c1ccccn1 + C#CC1(N)CCCS1: ΔH 22.7 kJ/mol
  broken: C-N in C#CC1(NC(=O)c2ccccn2)CCCS1 410.0, O-H in O 496.4
  formed: C-O in O=C(O)c1ccccn1 472.6, N-H in C#CC1(N)CCCS1 411.1

C(=CCC1CC1)=Cc1ccncc1 + O → Oc1ccncc1 + C=C=CCC1CC1: ΔH 50.2 kJ/mol
  broken: C-C in C(=CCC1CC1)=Cc1ccncc1 400.2, O-H in O 496.4
  formed: C-O in Oc1ccncc1 470.1, C-H in C=C=CCC1CC1 376.3

O=Cc1cccc2ccc(Br)cc12 + O → O=C(O)c1cccc2ccc(Br)cc12 + [H][H]: ΔH -10.9 kJ/mol
  broken: C-H in O=Cc1cccc2ccc(Br)cc12 378.2, O-H in O 496.4
  formed: C-O in O=C(O)c1cccc2ccc(Br)cc12 450.1, H-H in [H][H] 435.4

COCCCCBr + BrBr → COCCCBr + BrCBr: ΔH -4.7 kJ/mol
  broken: C-C in COCCCCBr 378.8, Br-Br in BrBr 192.5
  formed: C-Br in COCCCBr 302.0, C-Br in BrCBr 274.0